Reaction energies, computed (isolated molecules, 298.15 K, from a machine-learned potential, ±2 kJ/mol)

reaction: type, heat of reaction (kJ/mol), ΔG (kJ/mol), log10 K
- FC(F)(F)C1CCN1 + chlorine (ClCl) ⇌ FC(F)(F)C1NCC1Cl + hydrogen chloride (Cl): chlorination of a saturated carbon, -120, -118, 20.7
- FC(F)(F)OC1CCN1 + chlorine (ClCl) ⇌ FC(F)(F)OC1NCC1Cl + hydrogen chloride (Cl): chlorination of a saturated carbon, -120, -117, 20.5
- FC1CCN1 + chlorine (ClCl) ⇌ FC1(Cl)CCN1 + hydrogen chloride (Cl): chlorination of a saturated carbon, -142, -139, 24.4
- N#CC1CCN1 + chlorine (ClCl) ⇌ N#CC1NCC1Cl + hydrogen chloride (Cl): chlorination of a saturated carbon, -118, -117, 20.5
- NC1CCN1 + chlorine (ClCl) ⇌ NC1NCC1Cl + hydrogen chloride (Cl): chlorination of a saturated carbon, -126, -124, 21.8
- Nc1ccc(C2CCN2)cc1 + chlorine (ClCl) ⇌ Nc1ccc(C2CCN2)cc1Cl + hydrogen chloride (Cl): chlorination of the aromatic ring, -130, -127, 22.2
- O=C(O)C1CCN1 + methylamine (CN) ⇌ CNC(=O)C1CCN1 + water (O): condensation of the acid with methylamine, -37, -36, 6.3
- O=C(O)CC1CCN1 + methylamine (CN) ⇌ CNC(=O)CC1CCN1 + water (O): condensation of the acid with methylamine, -21, -23, 4.1
- O=CC1CCN1 + methane (C) ⇌ formaldehyde (C=O) + CC1CCN1: exchange of groups with methane, 42, 37, -6.4
- OC1CCN1 + chlorine (ClCl) ⇌ OC1CC(Cl)N1 + hydrogen chloride (Cl): chlorination of a saturated carbon, -142, -140, 24.5
- OCC1CCN1 ⇌ O=CC1CCN1 + hydrogen ([H][H]): loss of hydrogen from the alcohol, 83, 46, -8.0
- OCCC1CCN1 ⇌ C=CC1CCN1 + water (O): loss of water, 49, -1, 0.1